**Computed conformers of CN(C)c1cocc1-c1ccccc1 (gas phase, atoms numbered as in the SMILES, hydrogens last, ±0.1 kcal/mol)**

conformer: shape | ΔE (kcal/mol)
- 1: C1-N2-C4-C5 -7°; C7-C8-C9-C10 139° | 0.00
- 2: C1-N2-C4-C5 125°; C7-C8-C9-C10 104° | 4.80